A distorted molecule, calculated positions (Å) and forces (kcal/mol/Å, ±0.2). Atoms in the order of the SMILES, hydrogens last

**O=C(CCCl)C(=O)CC1CCC1**

Energy above the relaxed shape: 32.5 kcal/mol

25
positions, forces
O 1.562 2.025 0.724 0.5 0.6 0.0
C 1.727 0.826 0.756 -0.4 5.8 0.0
C 3.042 0.172 1.077 21.8 -12.4 5.3
C 4.109 1.202 1.366 14.2 -16.0 4.1
Cl 6.119 0.155 1.858 -68.6 35.3 -16.8
C 0.547 -0.116 0.462 0.7 -3.6 0.1
O 0.729 -1.312 0.515 0.1 1.4 0.2
C -0.767 0.530 0.128 0.2 1.1 -0.5
C -1.852 -0.472 -0.182 0.6 -0.3 -0.4
C -3.221 0.058 -0.665 0.1 0.3 0.3
C -3.295 -1.151 -1.623 -0.5 0.1 -0.5
C -1.763 -1.288 -1.491 -0.3 -0.2 0.6
H 2.899 -0.502 1.924 -1.1 0.1 -0.7
H 3.325 -0.471 0.242 -1.4 0.0 0.0
H 3.849 1.817 2.221 15.9 -6.3 8.1
H 4.284 1.848 0.513 17.9 -5.8 -0.5
H -1.037 1.183 0.963 -0.1 0.1 0.3
H -0.602 1.208 -0.715 0.0 -0.2 0.4
H -1.986 -1.152 0.660 -0.2 -0.1 0.1
H -3.097 0.989 -1.219 -0.1 0.0 -0.1
H -4.010 0.185 0.072 0.1 0.0 0.0
H -3.711 -0.989 -2.614 0.2 0.0 0.3
H -3.807 -1.992 -1.157 0.1 -0.1 0.1
H -1.331 -2.283 -1.437 0.3 -0.2 -0.1
H -1.250 -0.715 -2.266 0.2 0.3 -0.4

Bond to hydrogen, length, relaxed length, force on H away from its neighbour:
C3–H13 1.092 1.092 -0.5
C3–H14 1.091 1.091 -0.4
C4–H15 1.085 1.085 -1.0
C4–H16 1.084 1.084 -0.2
C8–H17 1.094 1.094 0.3
C8–H18 1.094 1.094 -0.4
C9–H19 1.091 1.091 0.2
C10–H20 1.090 1.090 0.0
C10–H21 1.087 1.087 -0.1
C11–H22 1.087 1.087 -0.4
C11–H23 1.089 1.089 0.1
C12–H24 1.086 1.086 0.3
C12–H25 1.092 1.092 0.5